Calculated positions (nm), relaxed molecules. Atoms in no particular order

atom x y z
F1 -0.0143 -0.1295 -0.1888
H2 0.1576 0.0775 -0.0632
H3 -0.1752 -0.2024 -0.0152
H4 0.0788 -0.0985 0.1011
H5 -0.1944 0.0196 -0.1088
C6 0.0946 0.1030 0.0219
Si7 -0.1006 -0.0844 -0.0625
H8 0.1594 0.1397 0.1014
H9 -0.0486 0.0082 0.1547
H10 0.0297 0.1850 -0.0086
C11 0.0128 -0.0181 0.0681

SMILES: CC[SiH2]F

---

atom x y z
C1 0.0579 0.1048 0.0739
H2 0.2772 -0.2332 -0.0626
C3 -0.1603 0.0436 -0.1652
H4 -0.0240 0.2908 0.1276
S5 0.0798 -0.1157 -0.1049
C6 -0.0095 -0.0227 0.0250
H7 -0.0185 -0.0915 0.1093
N8 -0.0415 0.1998 0.0878
O9 -0.2693 0.2206 0.0605
C10 -0.1494 0.0223 -0.0206
H11 -0.2281 -0.0456 0.0110
O12 0.1740 0.1213 0.1002
C13 0.2137 -0.1714 0.0002
H14 0.1717 -0.2310 0.0811
O15 -0.0073 -0.2324 -0.1298
H16 0.2681 -0.0850 0.0377
C17 -0.1674 0.1594 0.0472
N18 -0.1673 0.0659 -0.2783

SMILES: C[S@@](=O)[C@H]1C(=O)NC(=O)[C@H]1C#N

---

atom x y z
C1 -0.0257 0.0724 -0.0242
C2 0.1457 0.1500 0.1420
H3 0.2273 0.1165 0.0797
H4 -0.1542 -0.3071 0.1629
F5 0.0773 0.1318 -0.2762
F6 -0.0183 -0.0599 -0.2692
C7 0.0191 0.1345 0.1046
C8 -0.1812 -0.2265 0.0967
H9 0.1696 0.1968 0.2363
C10 0.0849 0.0096 -0.2221
O11 0.0883 0.0144 -0.0876
H12 -0.2771 -0.2285 0.0473
C13 -0.0955 -0.1270 0.0773
H14 -0.0624 0.1680 0.1674
H15 -0.0696 0.1471 -0.0902
H16 0.0019 -0.1224 0.1242
F17 0.1966 -0.0472 -0.2635
O18 -0.1269 -0.0224 -0.0058

SMILES: C=CO[C@@H](C=C)OC(F)(F)F

---

atom x y z
H1 -0.1683 -0.0687 0.0578
H2 -0.0465 -0.1902 -0.1752
F3 0.0267 0.2265 0.1677
H4 0.0259 -0.2370 0.1137
C5 0.0330 0.1072 -0.0354
H6 0.2008 0.1773 0.0804
H7 0.1061 0.3065 0.0016
C8 0.1011 0.2099 0.0514
O9 0.1345 -0.0704 0.0881
C10 0.0380 -0.0301 0.0270
H11 -0.2049 -0.1740 -0.1425
O12 -0.0618 -0.2430 0.0733
N13 -0.1146 -0.1303 -0.1303
H14 -0.0699 0.1356 -0.0562
C15 -0.0841 -0.1201 0.0102
H16 0.0841 0.1009 -0.1318

SMILES: N[C@@H](O)C(=O)CCF